Calculated proton affinities (gas phase, 298.15 K, machine-learned potential, ±0.02 eV)

**Nc1ccc(C2COC(=O)C2)cc1**

ion formed                   atom  proton affinity (eV)
[NH3+]c1ccc(C2COC(=O)C2)cc1  N     9.030
Nc1ccc(C2COC(=[OH+])C2)cc1   O     8.942
Nc1ccc(C2C[OH+]C(=O)C2)cc1   O     8.184

**C#CC1CCC(c2ccncc2)CC1**

ion formed                 atom  proton affinity (eV)
C#CC1CCC(c2cc[nH+]cc2)CC1  N     9.952